Deprotonation enthalpies (calculated, gas phase, 298.15 K, machine-learned potential, ±0.02 eV):

COC(=O)C(CO)N(C)c1nnsn1

| ion formed | atom | deprotonation enthalpy (eV) |
| --- | --- | --- |
| COC(=O)[C-](CO)N(C)c1nnsn1 | C | 15.172 |
| COC(=O)C(C[O-])N(C)c1nnsn1 | O | 15.542 |

NC1CC(B(O)O)CCS1

| ion formed | atom | deprotonation enthalpy (eV) |
| --- | --- | --- |
| NC1CC(B([O-])O)CCS1 | O | 15.287 |

CSC(C)(C)CO

| ion formed | atom | deprotonation enthalpy (eV) |
| --- | --- | --- |
| CSC(C)(C)C[O-] | O | 16.038 |

C=CNC(C=C)C(=O)O

| ion formed | atom | deprotonation enthalpy (eV) |
| --- | --- | --- |
| C=CNC(C=C)C(=O)[O-] | O | 14.402 |
| C=C[N-]C(C=C)C(=O)O | N | 14.982 |
| C=CN[C-](C=C)C(=O)O | C | 15.104 |

OB(O)c1nnc(F)o1

| ion formed | atom | deprotonation enthalpy (eV) |
| --- | --- | --- |
| [O-]B(O)c1nnc(F)o1 | O | 14.563 |